## Conformers, calculated (isolated molecules, atoms numbered as in the SMILES, hydrogens last, machine-learned potential, ±0.1 kcal/mol)

### OCc1cc(S)c(F)c(Br)c1S

conformer  shape                                                                         relative energy (kcal/mol)
1          H13-O1-C2-C3 -55°; O1-C2-C3-C4 116°; C4-C5-S6-H17 179°; C9-C11-S12-H18 -157°  0.00
2          H13-O1-C2-C3 65°; O1-C2-C3-C4 103°; C4-C5-S6-H17 -179°; C9-C11-S12-H18 -19°   0.84
3          H13-O1-C2-C3 -180°; O1-C2-C3-C4 0°; C4-C5-S6-H17 179°; C9-C11-S12-H18 0°      0.92
4          H13-O1-C2-C3 -179°; O1-C2-C3-C4 -1°; C4-C5-S6-H17 0°; C9-C11-S12-H18 -1°      1.54

### OCc1cc2ccccc2cc1COC(F)(F)F

conformer  shape                                                                                                                                   relative energy (kcal/mol)
1          H19-O1-C2-C3 -58°; O1-C2-C3-C4 111°; C11-C12-C13-O14 104°; C12-C13-O14-C15 178°; C13-O14-C15-F16 59°                                    0.00
2          H19-O1-C2-C3 -60°; O1-C2-C3-C4 121°; C11-C12-C13-O14 17°; C12-C13-O14-C15 -175°; C13-O14-C15-F16 -178°                                  0.34
3          H19-O1-C2-C3 161°; O1-C2-C3-C4 115°; C11-C12-C13-O14 111°; C12-C13-O14-C15 161°; C13-O14-C15-F16 -66°                                   0.60
4          H19-O1-C2-C3 -65°; O1-C2-C3-C4 -94°; C11-C12-C13-O14 117°; C12-C13-O14-C15 -101°; C13-O14-C15-F16 54°; hydrogen bond O1-H···O14 2.11 Å  0.77

### OCc1cc2nc(NO)ncc2nc1NO

conformer  shape                                                                                                                                                                                              relative energy (kcal/mol)
1          H17-O1-C2-C3 66°; O1-C2-C3-C4 -124°; N6-C7-N8-O9 -17°; C7-N8-O9-H22 10°; N13-C14-N15-O16 11°; hydrogen bond O9-H···N6 1.95 Å; hydrogen bond N15-H···O1 2.16 Å; hydrogen bond O16-H···N13 1.92 Å    0.00
2          H17-O1-C2-C3 175°; O1-C2-C3-C4 123°; N6-C7-N8-O9 -17°; C7-N8-O9-H22 11°; N13-C14-N15-O16 -10°; hydrogen bond O9-H···N6 1.95 Å; hydrogen bond N15-H···O1 2.15 Å; hydrogen bond O16-H···N13 1.92 Å   0.66
3          H17-O1-C2-C3 -54°; O1-C2-C3-C4 131°; N6-C7-N8-O9 -17°; C7-N8-O9-H22 10°; N13-C14-N15-O16 139°; hydrogen bond O9-H···N6 1.95 Å; hydrogen bond O16-H···O1 2.05 Å                                     1.85
4          H17-O1-C2-C3 175°; O1-C2-C3-C4 124°; N6-C7-N8-O9 158°; C7-N8-O9-H22 25°; N13-C14-N15-O16 -11°; hydrogen bond O9-H···N10 1.98 Å; hydrogen bond N15-H···O1 2.13 Å; hydrogen bond O16-H···N13 1.92 Å  2.04
5          H17-O1-C2-C3 -55°; O1-C2-C3-C4 131°; N6-C7-N8-O9 158°; C7-N8-O9-H22 26°; N13-C14-N15-O16 139°; hydrogen bond O9-H···N10 1.99 Å; hydrogen bond O16-H···O1 2.05 Å                                    3.44